# Electron affinities of radicals, calculated (gas phase, 298.15 K, ±2 kJ/mol)

radical	anion	electron affinity (kJ/mol)
CC1C[CH]C(=O)C(C2CC2)C1	CC1C[CH-]C(=O)C(C2CC2)C1	160.5
CC1CCC(=O)[C](C2CC2)C1	CC1CCC(=O)[C-](C2CC2)C1	142.4
[CH2]C(=O)C1CS1	[CH2-]C(=O)C1CS1	207.9
CC(=O)[C]1CS1	CC(=O)[C-]1CS1	168.8